Proton affinities, calculated (gas phase, 298.15 K, ±0.02 eV)

O=C(O)c1ncon1

ion formed,atom,proton affinity (eV)
O=C(O)c1noc[nH+]1,N,8.443
O=C(O)c1nco[nH+]1,N,8.140
OC(=[OH+])c1ncon1,O,8.074
O=C([OH2+])c1ncon1,O,7.195

O=C(O)c1ncsn1

ion formed,atom,proton affinity (eV)
O=C(O)c1nsc[nH+]1,N,8.889
O=C(O)c1ncs[nH+]1,N,8.597
OC(=[OH+])c1ncsn1,O,8.506
O=C([OH2+])c1ncsn1,O,7.580